**Conformers (calculated, isolated molecules, atoms numbered as in the SMILES, hydrogens last, machine-learned potential, ±0.1 kcal/mol)**

**CC(C)CC(=S)[Si](C)(C)C**

| conformer | shape | energy above the lowest (kcal/mol) |
| --- | --- | --- |
| 1 | C1-C2-C4-C5 -173°; C2-C4-C5-S6 -111°; C4-C5-Si7-C8 144° | 0.00 |
| 2 | C1-C2-C4-C5 -62°; C2-C4-C5-S6 -74°; C4-C5-Si7-C8 -3° | 0.80 |
| 3 | C1-C2-C4-C5 -70°; C2-C4-C5-S6 101°; C4-C5-Si7-C8 30° | 0.90 |
| 4 | C1-C2-C4-C5 -65°; C2-C4-C5-S6 88°; C4-C5-Si7-C8 123° | 2.44 |
| 5 | C1-C2-C4-C5 57°; C2-C4-C5-S6 84°; C4-C5-Si7-C8 -4° | 2.47 |

**CC(C)CC(=S)c1ccc(F)cc1**

| conformer | shape | energy above the lowest (kcal/mol) |
| --- | --- | --- |
| 1 | C1-C2-C4-C5 58°; C2-C4-C5-S6 -113°; C4-C5-C7-C8 -160° | 0.00 |
| 2 | C1-C2-C4-C5 -175°; C2-C4-C5-S6 67°; C4-C5-C7-C8 -160° | 0.78 |
| 3 | C1-C2-C4-C5 -62°; C2-C4-C5-S6 -77°; C4-C5-C7-C8 -151° | 0.87 |
| 4 | C1-C2-C4-C5 61°; C2-C4-C5-S6 81°; C4-C5-C7-C8 -12° | 0.90 |
| 5 | C1-C2-C4-C5 -68°; C2-C4-C5-S6 -99°; C4-C5-C7-C8 31° | 1.96 |

**CC(C)CC(=S)c1ccco1**

| conformer | shape | energy above the lowest (kcal/mol) |
| --- | --- | --- |
| 1 | C1-C2-C4-C5 -62°; C2-C4-C5-S6 -78°; C4-C5-C7-C8 -176° | 0.00 |
| 2 | C1-C2-C4-C5 173°; C2-C4-C5-S6 105°; C4-C5-C7-C8 172° | 0.02 |
| 3 | C1-C2-C4-C5 174°; C2-C4-C5-S6 -72°; C4-C5-C7-C8 1° | 1.10 |